# Computed tautomeric equilibria (gas phase, 298.15 K, ±2 kJ/mol)

tautomer A	tautomer B	ΔH (A to B) (kJ/mol)	ΔG (A to B) (kJ/mol)
C=CC(CC#N)OC(=O)C=C(C)O	C=CC(CC#N)OC(=O)CC(C)=O	10.2	5.6
C=CC(CC#N)OC(=O)CC(=C)O	C=CC(CC#N)OC(=O)CC(C)=O	-43.0	-46.8
C=CC(CC#N)OC(O)=CC(=C)O	C=CC(CC#N)OC(=O)CC(C)=O	-124.1	-127.7